Computed forces (±0.009 eV/Å), one bond to hydrogen stretched or pressed. Atoms in the order of the SMILES, hydrogens last

molecule,bond,relaxed length (Å),length (Å),"force on H, away from its neighbour (eV/Å)",energy above the relaxed shape (eV)
CC(C)(C)C=C=Cc1ccco1,C3–H16,1.090,1.417,-4.470,0.989
CC(=O)CCSCCCl,C1–H10,1.091,1.418,-4.465,0.987
N#CC/C(O)=C\C(=O)CS,C3–H11,1.088,1.306,-3.968,0.529
Fc1ccc([C@H]2C[C@@H]2C2CCC2)cc1,C10–H23,1.087,1.305,-3.917,0.524